Geometry (computed, isolated molecules, Å, at the energy minimum):

25
C11H10BrNO2
C -0.639 -1.959 -1.068
O 3.031 1.183 0.075
C -2.797 -1.019 -0.651
H 1.735 2.532 -1.614
C 0.897 -3.802 -2.164
H -2.850 0.757 0.566
N 1.230 2.261 -0.790
H 2.248 2.157 2.699
H 0.636 1.770 3.330
Br -4.669 -1.067 -0.877
C 1.858 1.497 0.130
H 1.521 -4.541 -2.601
C 1.191 2.090 2.452
C -0.854 0.030 0.270
H 1.335 0.102 1.640
H 0.835 3.072 2.146
C -2.021 -2.007 -1.243
H 1.029 -0.928 -0.212
C -0.046 -0.939 -0.313
C 0.190 -2.961 -1.666
O -0.389 1.070 1.021
C -2.239 -0.002 0.102
C 1.003 1.092 1.328
H -2.473 -2.796 -1.824
H 0.239 2.408 -0.738
SMILES: C#Cc1cc(Br)cc(O[C@H](C)C(N)=O)c1

29
C14H8N4O3
C -2.199 -3.647 -1.315
H 0.295 -2.894 2.003
O -1.018 -3.274 -1.811
N -1.332 -1.643 2.301
N 2.066 -0.236 -0.640
C -1.059 -3.181 0.392
C 0.514 1.349 0.486
C -0.808 -0.558 1.711
C 2.362 1.928 -1.085
C -0.778 -2.924 1.828
C -0.216 0.356 1.181
C 2.077 3.317 -0.994
N -2.321 -3.622 -0.033
O 3.099 -0.019 -1.508
O -3.097 -4.003 -2.224
H -3.892 -4.254 -1.744
H -2.340 -1.636 2.358
C 0.675 5.047 -0.029
H 0.716 -2.591 -0.837
N 3.287 1.304 -1.786
H -1.209 -3.711 2.443
C 0.359 6.202 0.113
H 2.651 4.050 -1.539
H 0.085 7.222 0.231
C 1.602 0.963 -0.369
C 1.034 3.671 -0.180
H -0.539 3.053 1.179
C 0.264 2.694 0.554
C -0.278 -2.965 -0.684
SMILES: C#Cc1cc(C#CNCc2coc(O)n2)c2nonc2c1

21
C9H7BN2O2
C -0.095 0.867 -0.605
C 0.770 0.200 1.937
N 1.846 3.320 3.069
C -0.195 -0.489 -0.205
B -0.750 -1.597 -1.177
H -0.047 -2.826 1.009
O -0.723 -2.906 -0.765
H -1.079 -3.482 -1.446
C 1.403 2.512 2.367
O -1.256 -1.381 -2.416
C 0.245 -0.804 1.106
N 0.140 -2.063 1.634
H 0.482 2.880 -0.122
C 0.858 1.508 1.498
H -1.171 2.123 -3.922
H -1.247 -0.459 -2.691
C -0.869 1.741 -2.978
C 0.421 1.860 0.222
H 1.103 -0.054 2.935
C -0.522 1.312 -1.902
H 0.685 -2.263 2.452
SMILES: C#Cc1cc(C#N)cc(N)c1B(O)O